## Computed effects of one substituent (isolated molecules, 298.15 K, ±2 kJ/mol)

### Bond dissociation enthalpy

| substituent | molecule | product | bond dissociation enthalpy (kJ/mol) |
| --- | --- | --- | --- |
| benzyl | O=CCC([SiH3])CCc1ccccc1 | O=CC[C]([SiH3])CCc1ccccc1 + [H] | 393.5 |
| cyclopropyl | O=CCC([SiH3])CC1CC1 | O=CC[C]([SiH3])CC1CC1 + [H] | 394.6 |
| methyl | CCC([SiH3])CC=O | CC[C]([SiH3])CC=O + [H] | 395.0 |
| 4-nitrophenyl | O=CCC([SiH3])Cc1ccc([N+](=O)[O-])cc1 | O=CC[C]([SiH3])Cc1ccc([N+](=O)[O-])cc1 + [H] | 395.4 |
| 4-pyridyl | O=CCC([SiH3])Cc1ccncc1 | O=CC[C]([SiH3])Cc1ccncc1 + [H] | 395.8 |
| H | CC([SiH3])CC=O | C[C]([SiH3])CC=O + [H] | 396.1 |
| cyano | N#CCC([SiH3])CC=O | N#CC[C]([SiH3])CC=O + [H] | 401.1 |

### Proton affinity

| substituent | molecule | product | proton affinity (kJ/mol) |
| --- | --- | --- | --- |
| nitro | O=C(O)c1cnc([N+](=O)[O-])cn1 | O=C(O)c1cnc([N+](=O)[O-])c[nH+]1 | 822.0 |
| cyano | N#Cc1cnc(C(=O)O)cn1 | N#Cc1c[nH+]c(C(=O)O)cn1 | 824.5 |
| trifluoromethyl | O=C(O)c1cnc(C(F)(F)F)cn1 | O=C(O)c1cnc(C(F)(F)F)c[nH+]1 | 835.0 |
| fluoro | O=C(O)c1cnc(F)cn1 | O=C(O)c1cnc(F)c[nH+]1 | 845.1 |
| carboxy | O=C(O)c1cnc(C(=O)O)cn1 | O=C(O)c1c[nH+]c(C(=O)O)cn1 | 851.4 |
| chloro | O=C(O)c1cnc(Cl)cn1 | O=C(O)c1cnc(Cl)c[nH+]1 | 853.2 |
| acetyl | CC(=O)c1cnc(C(=O)O)cn1 | CC(=O)c1c[nH+]c(C(=O)O)cn1 | 866.3 |
| carbamoyl | NC(=O)c1cnc(C(=O)O)cn1 | NC(=O)c1c[nH+]c(C(=O)O)cn1 | 867.1 |
| methoxycarbonyl | COC(=O)c1cnc(C(=O)O)cn1 | COC(=O)c1c[nH+]c(C(=O)O)cn1 | 869.9 |
| hydroxy | O=C(O)c1cnc(O)cn1 | O=C(O)c1cnc(O)c[nH+]1 | 875.2 |
| mercapto | O=C(O)c1cnc(S)cn1 | O=C(O)c1cnc(S)c[nH+]1 | 875.8 |
| acetoxy | CC(=O)Oc1cnc(C(=O)O)cn1 | CC(=O)Oc1c[nH+]c(C(=O)O)cn1 | 881.0 |
| cyclopropyl | O=C(O)c1cnc(C2CC2)cn1 | O=C(O)c1cnc(C2CC2)c[nH+]1 | 887.2 |
| methoxy | COc1cnc(C(=O)O)cn1 | COc1c[nH+]c(C(=O)O)cn1 | 891.0 |
| methylthio | CSc1cnc(C(=O)O)cn1 | CSc1c[nH+]c(C(=O)O)cn1 | 892.5 |
| tert-butyl | CC(C)(C)c1cnc(C(=O)O)cn1 | CC(C)(C)c1c[nH+]c(C(=O)O)cn1 | 896.2 |
| phenyl | O=C(O)c1cnc(-c2ccccc2)cn1 | O=C(O)c1cnc(-c2ccccc2)c[nH+]1 | 897.2 |
| benzyl | O=C(O)c1cnc(Cc2ccccc2)cn1 | O=C(O)c1cnc(Cc2ccccc2)c[nH+]1 | 899.4 |
| aminomethyl | NCc1cnc(C(=O)O)cn1 | NCc1c[nH+]c(C(=O)O)cn1 | 900.4 |
| amino | Nc1cnc(C(=O)O)cn1 | Nc1c[nH+]c(C(=O)O)cn1 | 902.8 |